## Tautomers, calculated (isolated molecules, 298.15 K, machine-learned potential, ±2 kJ/mol)

tautomer A: tautomer B; ΔH (A to B) (kJ/mol); ΔG (A to B) (kJ/mol)
CC(=O)C1CCCC(C2CC2)N1: C=C(O)C1CCCC(C2CC2)N1; 49; 53
CC(=O)C1CCCC(C2CC2)N1: CC(O)=C1CCCC(C2CC2)N1; 36; 37
CC(=O)C1CCCC(CO)N1: CC(O)=C1CCCC(CO)N1; 32; 32
CC(=O)C1CCCC(CO)N1: C=C(O)C1CCCC(CO)N1; 40; 43
CC(=O)C1CCCC(Cc2ccccc2)N1: C=C(O)C1CCCC(Cc2ccccc2)N1; 38; 41
CC(=O)C1CCCC(Cc2ccccc2)N1: CC(O)=C1CCCC(Cc2ccccc2)N1; 38; 37
CC(=O)C1CCCC(N(C)C)N1: CC(O)=C1CCCC(N(C)C)N1; 28; 28
CC(=O)C1CCCC(N(C)C)N1: C=C(O)C1CCCC(N(C)C)N1; 44; 48
CC(=O)C1CCCC(N)N1: CC(O)=C1CCCC(N)N1; 35; 31
CC(=O)C1CCCC(N)N1: C=C(O)C1CCCC(N)N1; 38; 40
CC(=O)C1CCCC(O)N1: C=C(O)C1CCCC(O)N1; 42; 44
CC(=O)C1CCCC(O)N1: CC(O)=C1CCCC(O)N1; 38; 35